**Vibrations of Cc1nc([N+](=O)[O-])c[nH]1, C4H5N3O2 (calculated, isolated molecules, harmonic)**

Frequencies (harmonic, cm-1): 58, 67, 163, 191, 295, 354, 426, 547, 565, 627, 688, 705, 759, 814, 837, 970, 999, 1046, 1070, 1104, 1234, 1305, 1391, 1410, 1424, 1440, 1495, 1507, 1572, 1600, 1618, 3051, 3116, 3168, 3307, 3663
Zero-point energy: 267 kJ/mol
Entropy at 298.15 K (vibrations below 60 cm^-1 counted as 60): 373.7 J/(mol K)
Rotational constants (GHz): 4.428, 1.126, 0.903